Enthalpies of isomers of C7H10O2S, calculated (isolated molecules, 298.15 K, machine-learned potential, ±0.2 kcal/mol)

isomer	relative enthalpy (kcal/mol)
CC#C/C=C(\O)C[S@](C)=O	1.7
CC#C/C=C(/O)C[S@](C)=O	0.0